# Isomers (calculated, gas phase, 298.15 K, ±0.2 kcal/mol)

## C6H8F3NO3

isomer: relative enthalpy (kcal/mol)
CN(/C=C/C(=O)O)COC(F)(F)F: 0.0
CN(/C=C\C(=O)O)COC(F)(F)F: 5.6

## C7H13NS

CSC/C=N\CC1CC1: 4.6
CSC/C=N/CC1CC1: 0.0